Geometry of CC(=O)OC/N=C\C[N+](=O)[O-], C5H8N2O4, computed (isolated molecules, Å, at the energy minimum)

Rotational constants (GHz): 2.516, 0.511, 0.471

19
CC(=O)OC/N=C\C[N+](=O)[O-] C5H8N2O4
O 0.4007 1.5165 -0.0260
H 2.4149 2.2235 -2.3571
C 1.3694 2.3213 -2.0768
H -0.1636 -1.5076 2.0914
O -2.0849 -1.5346 3.4677
H -0.5983 0.1579 1.6118
O 1.4621 0.0784 -1.3898
C 1.0794 -0.9664 -0.5002
N -0.2887 -1.3376 -0.7832
H 1.2664 -0.6383 0.5224
N -2.1533 -0.9952 2.3755
C -1.1457 -1.3000 0.1507
C 1.0133 1.3024 -1.0419
O -3.1607 -0.5169 1.8801
H 0.7688 2.1403 -2.9665
H 1.7219 -1.8042 -0.7532
H -2.1703 -1.5626 -0.0941
H 1.1642 3.3135 -1.6925
C -0.8958 -0.8906 1.5818